## Conformers, calculated (isolated molecules, atoms numbered as in the SMILES, hydrogens last, machine-learned potential, ±0.004 eV)

### CO/C(CC(=O)O)=N/COC(F)(F)F

conformer	shape	relative energy (eV)
1	C1-O2-C3-C4 -180°; O2-C3-C4-C5 -110°; C3-C4-C5-O6 -19°; C4-C5-O7-H20 178°; C3-N8-C9-O10 137°	0.000
2	C1-O2-C3-C4 -176°; O2-C3-C4-C5 88°; C3-C4-C5-O6 -10°; C4-C5-O7-H20 -180°; C3-N8-C9-O10 50°	0.007
3	C1-O2-C3-C4 177°; O2-C3-C4-C5 -96°; C3-C4-C5-O6 -21°; C4-C5-O7-H20 177°; C3-N8-C9-O10 64°	0.011
4	C1-O2-C3-C4 -177°; O2-C3-C4-C5 92°; C3-C4-C5-O6 166°; C4-C5-O7-H20 -180°; C3-N8-C9-O10 52°	0.029
5	C1-O2-C3-C4 176°; O2-C3-C4-C5 -89°; C3-C4-C5-O6 22°; C4-C5-O7-H20 -179°; C3-N8-C9-O10 -57°	0.031

### CO/C(CC(=O)O)=N\CS

conformer	shape	relative energy (eV)
1	C1-O2-C3-C4 -1°; O2-C3-C4-C5 -179°; C3-C4-C5-O6 179°; C4-C5-O7-H16 0°; C3-N8-C9-S10 -80°; hydrogen bond O7-H···N8 1.68 Å	0.000
2	C1-O2-C3-C4 4°; O2-C3-C4-C5 -179°; C3-C4-C5-O6 177°; C4-C5-O7-H16 1°; C3-N8-C9-S10 -81°; hydrogen bond O7-H···N8 1.69 Å	0.005
3	C1-O2-C3-C4 -1°; O2-C3-C4-C5 178°; C3-C4-C5-O6 -176°; C4-C5-O7-H16 -3°; C3-N8-C9-S10 176°; hydrogen bond O7-H···N8 1.69 Å	0.061
4	C1-O2-C3-C4 1°; O2-C3-C4-C5 175°; C3-C4-C5-O6 -174°; C4-C5-O7-H16 -2°; C3-N8-C9-S10 88°; hydrogen bond O7-H···N8 1.69 Å	0.101
5	C1-O2-C3-C4 -1°; O2-C3-C4-C5 -77°; C3-C4-C5-O6 11°; C4-C5-O7-H16 -180°; C3-N8-C9-S10 -81°	0.105

### CO/C(CC(=O)O)=N\CS(C)(=O)=O

conformer	shape	relative energy (eV)
1	C1-O2-C3-C4 25°; O2-C3-C4-C5 174°; C3-C4-C5-O6 -178°; C4-C5-O7-H19 -1°; C3-N8-C9-S10 86°; hydrogen bond O7-H···N8 1.69 Å	0.000
2	C1-O2-C3-C4 -2°; O2-C3-C4-C5 74°; C3-C4-C5-O6 -158°; C4-C5-O7-H19 -4°; C3-N8-C9-S10 -95°; hydrogen bond O7-H···O12 1.88 Å	0.033
3	C1-O2-C3-C4 -9°; O2-C3-C4-C5 -74°; C3-C4-C5-O6 11°; C4-C5-O7-H19 -180°; C3-N8-C9-S10 -96°	0.066

### CO/C(CC(=O)O)=N/C[N+](=O)[O-]

conformer	shape	relative energy (eV)
1	C1-O2-C3-C4 180°; O2-C3-C4-C5 -100°; C3-C4-C5-O6 -22°; C4-C5-O7-H18 177°; C3-N8-C9-N10 89°	0.000
2	C1-O2-C3-C4 -180°; O2-C3-C4-C5 83°; C3-C4-C5-O6 -125°; C4-C5-O7-H18 179°; C3-N8-C9-N10 -87°	0.041

### CO/C(CC(=O)O)=N/C[Si](C)(C)C

conformer	shape	relative energy (eV)
1	C1-O2-C3-C4 179°; O2-C3-C4-C5 -104°; C3-C4-C5-O6 -116°; C4-C5-O7-H19 -178°; C3-N8-C9-Si10 -117°	0.000
2	C1-O2-C3-C4 -179°; O2-C3-C4-C5 97°; C3-C4-C5-O6 5°; C4-C5-O7-H19 -179°; C3-N8-C9-Si10 130°	0.029
3	C1-O2-C3-C4 177°; O2-C3-C4-C5 -99°; C3-C4-C5-O6 6°; C4-C5-O7-H19 -179°; C3-N8-C9-Si10 104°	0.029
4	C1-O2-C3-C4 177°; O2-C3-C4-C5 -70°; C3-C4-C5-O6 -137°; C4-C5-O7-H19 -4°; C3-N8-C9-Si10 -104°	0.039

### CO/C(CC(=O)O)=N\Cc1ccc(C#N)cc1

conformer	shape	relative energy (eV)
1	C1-O2-C3-C4 1°; O2-C3-C4-C5 -178°; C3-C4-C5-O6 -179°; C4-C5-O7-H23 0°; C3-N8-C9-C10 -177°; hydrogen bond O7-H···N8 1.68 Å	0.000
2	C1-O2-C3-C4 -6°; O2-C3-C4-C5 180°; C3-C4-C5-O6 -179°; C4-C5-O7-H23 0°; C3-N8-C9-C10 -77°; hydrogen bond O7-H···N8 1.68 Å	0.002
3	C1-O2-C3-C4 3°; O2-C3-C4-C5 178°; C3-C4-C5-O6 -178°; C4-C5-O7-H23 -1°; C3-N8-C9-C10 -85°; hydrogen bond O7-H···N8 1.68 Å	0.003
4	C1-O2-C3-C4 -2°; O2-C3-C4-C5 179°; C3-C4-C5-O6 -179°; C4-C5-O7-H23 0°; C3-N8-C9-C10 -77°; hydrogen bond O7-H···N8 1.68 Å	0.004
5	C1-O2-C3-C4 4°; O2-C3-C4-C5 -80°; C3-C4-C5-O6 14°; C4-C5-O7-H23 -180°; C3-N8-C9-C10 -84°	0.092